Reaction thermochemistry (computed, isolated molecules, 298.15 K, ±0.5 kcal/mol)

{"reaction": "NC(F)Cc1ccncc1 + chlorine, ClCl → NC(F)C(Cl)c1ccncc1 + hydrogen chloride, Cl", "heat_of_reaction_kcal_per_mol": -26.5}
{"reaction": "NC(F)Cc1ccncc1 + nitric acid, O[N+](=O)[O-] → NC(F)Cc1ccnc([N+](=O)[O-])c1 + water, O", "heat_of_reaction_kcal_per_mol": -28.8}
{"reaction": "NC(F)Cc1ccncc1 + methane, C → CC(N)F + Cc1ccncc1", "heat_of_reaction_kcal_per_mol": 2.2}
{"reaction": "NC(F)Cc1ccncc1 + nitric acid, O[N+](=O)[O-] → NC(F)Cc1ccncc1[N+](=O)[O-] + water, O", "heat_of_reaction_kcal_per_mol": -26.5}
{"reaction": "NC(N)CCl → C=C(N)N + hydrogen chloride, Cl", "heat_of_reaction_kcal_per_mol": 6.4}
{"reaction": "NC(N)CCl + chlorine, ClCl → NC(N)C(Cl)Cl + hydrogen chloride, Cl", "heat_of_reaction_kcal_per_mol": -27.8}
{"reaction": "NC(N)CCl + methane, C → chloroethane, CCCl + NCN", "heat_of_reaction_kcal_per_mol": 6.8}
{"reaction": "NC(N)CCl + methane, C → CC(N)N + chloromethane, CCl", "heat_of_reaction_kcal_per_mol": 5.3}
{"reaction": "NC(O)CB(O)O + chlorine, ClCl → NC(O)(Cl)CB(O)O + hydrogen chloride, Cl", "heat_of_reaction_kcal_per_mol": -33.6}
{"reaction": "NC(O)CB(O)O → NC(=O)CB(O)O + hydrogen, [H][H]", "heat_of_reaction_kcal_per_mol": -0.7}
{"reaction": "NC(O)CB(O)O + methane, C → CB(O)O + CC(N)O", "heat_of_reaction_kcal_per_mol": 5.9}
{"reaction": "NC(O)CB(O)O + methane, C → CCB(O)O + NCO", "heat_of_reaction_kcal_per_mol": 12.9}
{"reaction": "NC(O)CO → NC(=O)CO + hydrogen, [H][H]", "heat_of_reaction_kcal_per_mol": 1.4}
{"reaction": "NC(O)CO → NC(O)C=O + hydrogen, [H][H]", "heat_of_reaction_kcal_per_mol": 18.8}
{"reaction": "NC(O)CO + chlorine, ClCl → NC(O)C(O)Cl + hydrogen chloride, Cl", "heat_of_reaction_kcal_per_mol": -34.9}
{"reaction": "NC(O)CO + chlorine, ClCl → NC(O)(Cl)CO + hydrogen chloride, Cl", "heat_of_reaction_kcal_per_mol": -35.2}